Conformers, calculated (gas phase, atoms numbered as in the SMILES, hydrogens last, from a machine-learned potential, ±0.1 kcal/mol)

N=C(CC(N)=O)OCCCl

conformer	shape	energy above the lowest (kcal/mol)
1	N1-C2-C3-C4 -98°; C2-C3-C4-N5 -45°; C3-C4-N5-H14 4°; N1-C2-O7-C8 2°; C2-O7-C8-C9 80°	0.00
2	N1-C2-C3-C4 -102°; C2-C3-C4-N5 -50°; C3-C4-N5-H14 6°; N1-C2-O7-C8 6°; C2-O7-C8-C9 174°	0.29
3	N1-C2-C3-C4 -21°; C2-C3-C4-N5 -137°; C3-C4-N5-H14 -179°; N1-C2-O7-C8 0°; C2-O7-C8-C9 78°; hydrogen bond N1-H···O6 2.07 Å	1.68
4	N1-C2-C3-C4 -23°; C2-C3-C4-N5 -136°; C3-C4-N5-H14 5°; N1-C2-O7-C8 0°; C2-O7-C8-C9 -80°; hydrogen bond N1-H···O6 2.08 Å	2.09
5	N1-C2-C3-C4 24°; C2-C3-C4-N5 132°; C3-C4-N5-H14 -8°; N1-C2-O7-C8 0°; C2-O7-C8-C9 179°; hydrogen bond N1-H···O6 2.11 Å	2.17

CC(=O)[C@]1(CN)CO[C@@H]2C[C@H](C(C)C)O[C@H]21

conformer	shape	energy above the lowest (kcal/mol)
1	C1-C2-C4-C5 -104°; C2-C4-C5-N6 58°; C4-C5-N6-H22 -169°; C10-C11-C12-C13 -178°; hydrogen bond N6-H···O15 2.29 Å	0.00
2	C1-C2-C4-C5 48°; C2-C4-C5-N6 53°; C4-C5-N6-H22 -177°; C10-C11-C12-C13 -64°; hydrogen bond N6-H···O15 2.27 Å	0.23
3	C1-C2-C4-C5 -105°; C2-C4-C5-N6 58°; C4-C5-N6-H22 -169°; C10-C11-C12-C13 -66°; hydrogen bond N6-H···O15 2.29 Å	0.43
4	C1-C2-C4-C5 -177°; C2-C4-C5-N6 -68°; C4-C5-N6-H22 -167°; C10-C11-C12-C13 -178°; hydrogen bond N6-H···O3 2.29 Å	0.53
5	C1-C2-C4-C5 56°; C2-C4-C5-N6 59°; C4-C5-N6-H22 -64°; C10-C11-C12-C13 -177°; hydrogen bond N6-H···O15 2.26 Å	1.14